Bonds broken and formed, computed (gas phase, 298.15 K, bond dissociation enthalpies in kJ/mol, ±2 kJ/mol)

CC(=O)CC(=O)OCOc1ccccc1 + Cl → CC(=O)CC(=O)OCOc1ccccc1Cl + [H][H]; broken C-H in CC(=O)CC(=O)OCOc1ccccc1 474.9, Cl-H in Cl 431.1; formed C-Cl in CC(=O)CC(=O)OCOc1ccccc1Cl 401.4, H-H in [H][H] 435.4; ΔH 906.0 - 836.8 = 69.2 kJ/mol

CC(=O)Oc1ccc(F)cn1 + C → COC(C)=O + Fc1cccnc1; broken O-C in CC(=O)Oc1ccc(F)cn1 412.5, C-H in C 438.0; formed O-C in COC(C)=O 364.8, C-H in Fc1cccnc1 454.0; ΔH 850.5 - 818.8 = 31.7 kJ/mol

COc1ccc(COP(OC)OC)cc1 + C → COP(OC)OCc1ccc(C)cc1 + CO; broken C-O in COc1ccc(COP(OC)OC)cc1 426.5, C-H in C 438.0; formed C-C in COP(OC)OCc1ccc(C)cc1 432.2, O-H in CO 438.1; ΔH 864.5 - 870.3 = -5.8 kJ/mol

Cc1cccc(S(=O)(=O)NCC(C)C)c1 + [H][H] → C + CC(C)CNS(=O)(=O)c1ccccc1; broken C-C in Cc1cccc(S(=O)(=O)NCC(C)C)c1 435.0, H-H in [H][H] 435.4; formed C-H in C 438.0, C-H in CC(C)CNS(=O)(=O)c1ccccc1 472.6; ΔH 870.4 - 910.6 = -40.2 kJ/mol

C#CC1CCN(CN)C1 + [H][H] → C#CC1CCN(C)C1 + N; broken C-N in C#CC1CCN(CN)C1 336.6, H-H in [H][H] 435.4; formed C-H in C#CC1CCN(C)C1 387.5, N-H in N 448.6; ΔH 772.0 - 836.1 = -64.1 kJ/mol

CC(=O)C(C)Cc1ccccc1 + [H][H] → Cc1ccccc1 + CCC(C)=O; broken C-C in CC(=O)C(C)Cc1ccccc1 288.1, H-H in [H][H] 435.4; formed C-H in Cc1ccccc1 374.7, C-H in CCC(C)=O 382.6; ΔH 723.5 - 757.3 = -33.8 kJ/mol